# Bond lengths and angles, calculated (gas phase, atoms numbered as in the SMILES, hydrogens last)

## C#CCC[C@@H](N=O)[N+](=O)[O-]

bond: length (Å)
- C1#C2: 1.205
- C2-C3: 1.461
- C3-C4: 1.531
- C4-C5: 1.510
- C5-N6: 1.510
- N6=O7: 1.200
- C5-N8: 1.495
- N8=O9: 1.219
- N8-O10: 1.221
- C1-H11: 1.062
- C3-H12: 1.090
- C3-H13: 1.090
- C4-H14: 1.088
- C4-H15: 1.090
- C5-H16: 1.087

angle: value (degrees)
- C1-C2-C3: 177.8
- C2-C3-C4: 112.2
- C3-C4-C5: 112.6
- C4-C5-N6: 109.8
- C4-C5-N8: 112.7
- N6-C5-N8: 104.1
- C5-N6-O7: 111.1
- C5-N8-O9: 116.3
- C5-N8-O10: 117.7
- O9-N8-O10: 125.9

## C#CCC[C@@H](N=O)c1ccc(N)cc1

bond: length (Å)
- C1#C2: 1.206
- C2-C3: 1.462
- C3-C4: 1.530
- C4-C5: 1.528
- C5-N6: 1.499
- N6=O7: 1.206
- C5-C8: 1.502
- C8:C9: 1.393
- C9:C10: 1.388
- C10:C11: 1.395
- C11-N12: 1.395
- C11:C13: 1.397
- C13:C14: 1.387
- C14:C8: 1.396
- C1-H15: 1.061
- C3-H16: 1.090
- C3-H17: 1.091
- C4-H18: 1.091
- C4-H19: 1.091
- C5-H20: 1.091
- C9-H21: 1.082
- C10-H22: 1.082
- N12-H23: 1.006
- N12-H24: 1.006
- C13-H25: 1.082
- C14-H26: 1.082

angle: value (degrees)
- C1-C2-C3: 178.5
- C2-C3-C4: 112.5
- C3-C4-C5: 112.0
- C4-C5-N6: 106.1
- C4-C5-C8: 113.4
- N6-C5-C8: 107.8
- C5-N6-O7: 113.4
- C5-C8-C9: 120.3
- C5-C8-C14: 121.4
- C9-C8-C14: 118.3
- C8-C9-C10: 121.1
- C9-C10-C11: 120.4
- C10-C11-N12: 120.7
- C10-C11-C13: 118.7